Calculated geometry (gas phase, Å, at the energy minimum)

CC(=O)Oc1cnco1, C5H5NO3

Rotational constants (GHz): 5.153, 1.061, 0.884

14
C5H5NO3
C -0.76 -0.23 -2.65
C 0.12 -0.07 -1.45
O 1.31 0.04 -1.44
O -0.65 -0.08 -0.31
C -0.02 0.05 0.88
C 1.24 0.20 1.35
N 1.15 0.28 2.74
C -0.10 0.17 3.00
O -0.90 0.02 1.91
H -0.15 -0.23 -3.54
H -1.48 0.58 -2.68
H -1.32 -1.16 -2.58
H 2.16 0.26 0.82
H -0.59 0.17 3.96

COC/C=C/[C@@H](C)C=O, C7H12O2

Rotational constants (GHz): 3.956, 0.631, 0.572

21
C7H12O2
C -3.12 0.21 0.21
O -2.78 0.87 -0.99
C -1.61 0.35 -1.58
C -0.37 0.69 -0.81
C 0.46 -0.21 -0.30
C 1.72 0.12 0.45
C 1.79 -0.58 1.80
C 2.90 -0.24 -0.43
O 3.75 -1.05 -0.14
H -4.04 0.66 0.58
H -3.28 -0.86 0.04
H -2.34 0.32 0.97
H -1.57 0.78 -2.58
H -1.69 -0.74 -1.68
H -0.18 1.75 -0.67
H 0.25 -1.27 -0.44
H 1.76 1.20 0.57
H 2.72 -0.36 2.30
H 0.96 -0.27 2.43
H 1.74 -1.66 1.67
H 2.94 0.28 -1.40

COC/C=C\[C@@H](C)C=O, C7H12O2

Rotational constants (GHz): 2.415, 0.959, 0.795

21
C7H12O2
C -2.07 0.29 -2.19
O -0.92 -0.26 -1.60
C -1.26 -1.13 -0.53
C -0.01 -1.71 0.06
C 0.92 -0.98 0.69
C 0.87 0.51 0.89
C 1.35 0.92 2.27
C 1.70 1.14 -0.21
O 2.67 1.84 -0.01
H -2.71 -0.49 -2.61
H -2.65 0.86 -1.46
H -1.74 0.95 -2.99
H -1.82 -0.57 0.23
H -1.91 -1.93 -0.90
H 0.15 -2.78 -0.05
H 1.81 -1.48 1.07
H -0.15 0.85 0.71
H 0.71 0.48 3.04
H 2.37 0.58 2.44
H 1.35 2.00 2.37
H 1.36 0.91 -1.23

CC(=O)C/C=C(\C1CC1)C(C)(C)C, C12H20O

Rotational constants (GHz): 1.128, 0.527, 0.423

33
C12H20O
C 1.34 -0.98 3.31
C 2.17 -1.10 2.06
O 3.33 -0.75 2.03
C 1.48 -1.68 0.84
C 0.15 -1.04 0.55
C -0.14 -0.17 -0.44
C 0.88 0.32 -1.40
C 2.30 0.66 -1.04
C 1.35 1.76 -1.40
C -1.58 0.28 -0.69
C -2.59 -0.43 0.22
C -1.74 1.79 -0.47
C -1.96 -0.04 -2.14
H 0.81 -1.91 3.52
H 1.97 -0.71 4.15
H 0.58 -0.20 3.17
H 1.31 -2.74 1.05
H 2.17 -1.62 -0.00
H -0.65 -1.35 1.21
H 0.78 -0.09 -2.40
H 2.60 0.60 -0.00
H 3.08 0.40 -1.74
H 1.47 2.26 -2.36
H 1.01 2.39 -0.60
H -2.42 -0.19 1.27
H -3.59 -0.09 -0.04
H -2.55 -1.51 0.10
H -1.43 2.07 0.54
H -2.78 2.07 -0.59
H -1.15 2.36 -1.18
H -1.85 -1.10 -2.35
H -3.00 0.24 -2.32
H -1.34 0.52 -2.85

O=S1(=O)CCC=C1CCl, C5H7ClO2S

Rotational constants (GHz): 2.130, 0.808, 0.669

16
C5H7ClO2S
O -0.63 -1.43 1.76
S -0.03 -0.19 1.36
O 0.93 0.44 2.22
C -1.29 0.97 0.85
C -1.45 0.77 -0.66
C -0.17 0.15 -1.17
C 0.64 -0.37 -0.26
C 1.94 -1.09 -0.40
Cl 2.46 -1.23 -2.09
H -0.91 1.96 1.09
H -2.19 0.75 1.43
H -2.29 0.12 -0.89
H -1.64 1.72 -1.15
H 0.04 0.10 -2.23
H 2.72 -0.57 0.15
H 1.85 -2.10 0.00

N#Cc1ccc([C@@H]2C(=O)N[C@@H]2CF)cc1, C11H9FN2O

Rotational constants (GHz): 1.119, 0.333, 0.289

24
C11H9FN2O
N 2.95 3.35 3.14
C 2.24 2.61 2.59
C 1.37 1.70 1.91
C 0.13 2.14 1.45
C -0.71 1.25 0.79
C -0.33 -0.08 0.59
C -1.25 -1.00 -0.16
C -0.80 -2.46 -0.38
O -0.48 -3.37 0.34
N -0.89 -2.32 -1.73
C -1.28 -0.91 -1.72
C -0.29 0.01 -2.36
F -0.27 -0.24 -3.73
C 0.91 -0.51 1.06
C 1.76 0.37 1.72
H -0.17 3.16 1.61
H -1.68 1.59 0.44
H -2.25 -0.96 0.26
H -0.74 -2.97 -2.49
H -2.28 -0.74 -2.14
H -0.56 1.05 -2.22
H 0.72 -0.16 -1.98
H 1.20 -1.54 0.93
H 2.71 0.03 2.09